Computed bond dissociation enthalpy by substituent (isolated molecules, 298.15 K, from a machine-learned potential, ±0.6 kcal/mol)

substituent: molecule, product, bond dissociation enthalpy (kcal/mol)
fluoro: Nc1cccc(OCF)c1, Nc1c[c]ccc1 + [O]CF, 98.6
methylthio: CSCOc1cccc(N)c1, CSC[O] + Nc1c[c]ccc1, 99.5
bromo: Nc1cccc(OCBr)c1, Nc1c[c]ccc1 + [O]CBr, 100.3
mercapto: Nc1cccc(OCS)c1, Nc1c[c]ccc1 + [O]CS, 100.4
methoxy: COCOc1cccc(N)c1, COC[O] + Nc1c[c]ccc1, 100.4
amino: NCOc1cccc(N)c1, NC[O] + Nc1c[c]ccc1, 101.2
dimethylamino: CN(C)COc1cccc(N)c1, CN(C)C[O] + Nc1c[c]ccc1, 101.3
cyclopropyl: Nc1cccc(OCC2CC2)c1, Nc1c[c]ccc1 + [O]CC1CC1, 101.4
tert-butyl: CC(C)(C)COc1cccc(N)c1, CC(C)(C)C[O] + Nc1c[c]ccc1, 101.5
nitro: Nc1cccc(OC[N+](=O)[O-])c1, Nc1c[c]ccc1 + [O]C[N+](=O)[O-], 101.7
H: COc1cccc(N)c1, C[O] + Nc1c[c]ccc1, 101.7
carboxy: Nc1cccc(OCC(=O)O)c1, Nc1c[c]ccc1 + [O]CC(=O)O, 101.8
isopropyl: CC(C)COc1cccc(N)c1, CC(C)C[O] + Nc1c[c]ccc1, 101.9
vinyl: C=CCOc1cccc(N)c1, C=CC[O] + Nc1c[c]ccc1, 101.9
methyl: CCOc1cccc(N)c1, CC[O] + Nc1c[c]ccc1, 102.0
ethynyl: C#CCOc1cccc(N)c1, C#CC[O] + Nc1c[c]ccc1, 102.0
benzyl: Nc1cccc(OCCc2ccccc2)c1, Nc1c[c]ccc1 + [O]CCc1ccccc1, 102.1
hydroxymethyl: Nc1cccc(OCCO)c1, Nc1c[c]ccc1 + [O]CCO, 102.2
acetamido: CC(=O)NCOc1cccc(N)c1, CC(=O)NC[O] + Nc1c[c]ccc1, 102.5
methylsulfonyl: CS(=O)(=O)COc1cccc(N)c1, CS(=O)(=O)C[O] + Nc1c[c]ccc1, 102.6